## Conformers of CO[SiH2]C1CC1, calculated (isolated molecules, atoms numbered as in the SMILES, hydrogens last, ±0.4 kJ/mol)

| conformer | shape | energy above the lowest (kJ/mol) |
| --- | --- | --- |
| 1 | C1-O2-Si3-C4 -59°; O2-Si3-C4-C5 87° | 0.00 |
| 2 | C1-O2-Si3-C4 -180°; O2-Si3-C4-C5 -34° | 1.31 |
| 3 | C1-O2-Si3-C4 178°; O2-Si3-C4-C5 152° | 1.58 |
| 4 | C1-O2-Si3-C4 64°; O2-Si3-C4-C5 77° | 2.69 |
| 5 | C1-O2-Si3-C4 -101°; O2-Si3-C4-C5 -38° | 5.63 |